Computed positions (Å) and forces (eV/Å, ±0.009), a distorted molecule. Atoms in the order of the SMILES, hydrogens last

C#C[C@@H](F)CCC(=O)O

Energy above the relaxed shape: 5.33 eV

C1: at (-2.76, 0.55, -2.09); force (-14.80, 4.05, -18.93)
C2: at (-2.16, 0.41, -1.24); force (16.04, -5.28, 20.87)
C3: at (-1.12, 0.03, -0.13); force (-3.44, -1.14, -1.53)
F4: at (-1.72, -0.97, 0.79); force (1.11, 0.79, -1.82)
C5: at (0.17, -0.37, -0.80); force (2.08, 2.54, 4.33)
C6: at (1.41, -0.74, 0.47); force (-9.95, 4.71, -2.55)
C7: at (1.54, 0.51, 1.26); force (-0.47, -3.60, -0.39)
O8: at (1.10, 1.63, 1.10); force (1.35, -1.44, 0.63)
O9: at (2.20, -0.05, 2.35); force (-1.19, -0.56, -1.97)
H10: at (-3.55, 0.86, -2.73); force (0.18, -0.24, -0.55)
H11: at (-1.20, 0.86, 0.48); force (1.15, 1.77, 1.38)
H12: at (-0.02, -1.17, -1.39); force (-0.16, -2.32, -1.93)
H13: at (0.45, 0.55, -1.33); force (0.18, -0.65, -0.09)
H14: at (2.02, -1.33, 0.06); force (6.75, -3.10, -3.51)
H15: at (0.82, -1.57, 0.81); force (-0.83, 0.22, 2.13)
H16: at (2.38, 0.77, 2.65); force (2.01, 4.25, 3.93)